**Enthalpies of homolysis of COC1(S)CCS1 (calculated, gas phase, 298.15 K, some bonds left out, ±1.8 kJ/mol)**

bond: radicals formed, enthalpy of homolysis (kJ/mol)
C-S: CO[C]1CCS1 + [SH], 292
C-O: C[O] + S[C]1CCS1, 340
S-H: COC1([S])CCS1 + [H], 346
C-H: COC1(S)C[CH]S1 + [H], 399
C-H: [CH2]OC1(S)CCS1 + [H], 411
C-H: COC1(S)[CH]CS1 + [H], 420